## Bond lengths and angles of CN(C)c1nccc2c1CCCC2 (computed, isolated molecules, atoms numbered as in the SMILES, hydrogens last)

bond	length (Å)
C1-N2	1.457
N2-C3	1.454
N2-C4	1.408
C4:N5	1.329
N5:C6	1.339
C6:C7	1.377
C7:C8	1.399
C8:C9	1.390
C9-C10	1.508
C10-C11	1.523
C11-C12	1.521
C12-C13	1.522
C9:C4	1.418
C13-C8	1.509

angle	value (degrees)
C1-N2-C3	110.3
C1-N2-C4	114.5
C3-N2-C4	114.8
N2-C4-N5	117.1
N2-C4-C9	119.4
N5-C4-C9	123.4
C4-N5-C6	117.9
N5-C6-C7	123.3
C6-C7-C8	119.1
C7-C8-C9	118.8
C7-C8-C13	119.0
C9-C8-C13	122.2
C8-C9-C10	121.0
C8-C9-C4	117.4